Computed isomers (gas phase, 298.15 K):

C9H7NS (±0.5 kcal/mol):

| isomer | enthalpy above the lowest of these (kcal/mol) |
| --- | --- |
| N#Cc1ccc(/C=C/S)cc1 | 16.7 |
| C#C[C@H](C#N)Cc1cccs1 | 55.7 |
| c1ccc(-c2nccs2)cc1 | 0.0 |
| c1ccc2c3c(sc2c1)NC3 | 41.2 |

C15H16O (±0.3 kcal/mol):

| isomer | enthalpy above the lowest of these (kcal/mol) |
| --- | --- |
| C#CC[C@H](/C=C\Cc1ccccc1)OC=C | 1.0 |
| C#CC[C@H](/C=C/Cc1ccccc1)OC=C | 0.0 |

C6H11O2PS (±0.2 kcal/mol):

| isomer | enthalpy above the lowest of these (kcal/mol) |
| --- | --- |
| CP(C)[C@H](O)/C=C\C(=O)S | 0.3 |
| CP(C)[C@H](O)/C=C/C(=O)S | 0.0 |

C5H8N2O2Si (±0.2 kcal/mol):

| isomer | enthalpy above the lowest of these (kcal/mol) |
| --- | --- |
| N#CC/C=N\OC(=O)C[SiH3] | 0.0 |
| N#CC/C=N/OC(=O)C[SiH3] | 0.2 |